## Computed conformers (isolated molecules, atoms numbered as in the SMILES, hydrogens last, from a machine-learned potential, ±0.004 eV)

### OB(O)CCC[SiH3]

| conformer | shape | ΔE (eV) |
| --- | --- | --- |
| 1 | H8-O1-B2-O3 -1°; O1-B2-O3-H9 -180°; O1-B2-C4-C5 22°; B2-C4-C5-C6 67°; C4-C5-C6-Si7 -178° | 0.000 |
| 2 | H8-O1-B2-O3 180°; O1-B2-O3-H9 0°; O1-B2-C4-C5 180°; B2-C4-C5-C6 -179°; C4-C5-C6-Si7 -180° | 0.008 |
| 3 | H8-O1-B2-O3 0°; O1-B2-O3-H9 -2°; O1-B2-C4-C5 -23°; B2-C4-C5-C6 -66°; C4-C5-C6-Si7 -179° | 0.120 |
| 4 | H8-O1-B2-O3 0°; O1-B2-O3-H9 -1°; O1-B2-C4-C5 -5°; B2-C4-C5-C6 -180°; C4-C5-C6-Si7 180° | 0.127 |

### OCCCC(F)(F)F

| conformer | shape | ΔE (eV) |
| --- | --- | --- |
| 1 | H9-O1-C2-C3 -177°; O1-C2-C3-C4 -60°; C2-C3-C4-C5 -178°; C3-C4-C5-F6 -180° | 0.000 |
| 2 | H9-O1-C2-C3 -70°; O1-C2-C3-C4 -59°; C2-C3-C4-C5 178°; C3-C4-C5-F6 180° | 0.011 |
| 3 | H9-O1-C2-C3 172°; O1-C2-C3-C4 -59°; C2-C3-C4-C5 -70°; C3-C4-C5-F6 -171° | 0.029 |
| 4 | H9-O1-C2-C3 88°; O1-C2-C3-C4 -53°; C2-C3-C4-C5 -60°; C3-C4-C5-F6 70° | 0.034 |
| 5 | H9-O1-C2-C3 179°; O1-C2-C3-C4 -180°; C2-C3-C4-C5 180°; C3-C4-C5-F6 61° | 0.045 |

### OCCCCC1CCC1

| conformer | shape | ΔE (eV) |
| --- | --- | --- |
| 1 | H10-O1-C2-C3 -180°; O1-C2-C3-C4 63°; C2-C3-C4-C5 179°; C3-C4-C5-C6 180°; C4-C5-C6-C7 -173° | 0.000 |
| 2 | H10-O1-C2-C3 -179°; O1-C2-C3-C4 179°; C2-C3-C4-C5 -179°; C3-C4-C5-C6 -180°; C4-C5-C6-C7 68° | 0.007 |
| 3 | H10-O1-C2-C3 -65°; O1-C2-C3-C4 -62°; C2-C3-C4-C5 -180°; C3-C4-C5-C6 -179°; C4-C5-C6-C7 173° | 0.007 |
| 4 | H10-O1-C2-C3 60°; O1-C2-C3-C4 177°; C2-C3-C4-C5 -180°; C3-C4-C5-C6 -180°; C4-C5-C6-C7 68° | 0.007 |
| 5 | H10-O1-C2-C3 178°; O1-C2-C3-C4 59°; C2-C3-C4-C5 62°; C3-C4-C5-C6 177°; C4-C5-C6-C7 172° | 0.014 |

### OCCCc1ccc(C(F)(F)F)cc1

| conformer | shape | ΔE (eV) |
| --- | --- | --- |
| 1 | H15-O1-C2-C3 177°; O1-C2-C3-C4 59°; C2-C3-C4-C5 61°; C3-C4-C5-C6 78°; C7-C8-C9-F10 151° | 0.000 |
| 2 | H15-O1-C2-C3 -67°; O1-C2-C3-C4 -57°; C2-C3-C4-C5 -62°; C3-C4-C5-C6 -82°; C7-C8-C9-F10 -31° | 0.015 |
| 3 | H15-O1-C2-C3 -179°; O1-C2-C3-C4 -62°; C2-C3-C4-C5 -179°; C3-C4-C5-C6 -85°; C7-C8-C9-F10 31° | 0.029 |
| 4 | H15-O1-C2-C3 70°; O1-C2-C3-C4 61°; C2-C3-C4-C5 -179°; C3-C4-C5-C6 -88°; C7-C8-C9-F10 -62° | 0.045 |
| 5 | H15-O1-C2-C3 87°; O1-C2-C3-C4 -58°; C2-C3-C4-C5 -56°; C3-C4-C5-C6 -66°; C7-C8-C9-F10 154° | 0.051 |